Reaction enthalpies from bond strengths (calculated, isolated molecules, 298.15 K, bond dissociation enthalpies in kJ/mol, machine-learned potential, ±2 kJ/mol)

CC(=O)OC1=NCCO1 + chlorine, ClCl → O=C(CCl)OC1=NCCO1 + hydrogen chloride, Cl
Broken: C-H in CC(=O)OC1=NCCO1 412.9, Cl-Cl in chlorine, ClCl 242.0
Formed: C-Cl in O=C(CCl)OC1=NCCO1 312.9, H-Cl in hydrogen chloride, Cl 431.1
ΔH = 654.9 - 744.0 = -89.1 kJ/mol